**Computed geometry and vibrations (gas phase, Å, at the energy minimum)**

**CS(=O)(=O)[C@H]1C[C@H]1/C=C/C(N)=O, C7H11NO3S**

Harmonic vibrations (cm^-1): 35, 44, 69, 120, 139, 178, 201, 223, 234, 258, 306, 330, 356, 375, 436, 495, 527, 554, 572, 632, 688, 737, 791, 843, 861, 866, 919, 930, 971, 979, 1015, 1028, 1075, 1090, 1097, 1128, 1173, 1188, 1222, 1258, 1309, 1336, 1356, 1364, 1382, 1433, 1461, 1462, 1489, 1628, 1702, 1764, 3058, 3154, 3155, 3161, 3166, 3171, 3180, 3192, 3254, 3607, 3746
Zero-point energy: 475 kJ/mol
Entropy at 298.15 K (vibrations below 60 cm^-1 counted as 60): 472.6 J/(mol K)
Rotational constants (GHz): 1.682, 0.419, 0.379

23
C7H11NO3S
H 0.552 0.706 -0.896
H 0.376 -0.261 2.907
C -1.423 0.301 -2.568
H -2.477 0.378 -0.613
C 1.394 -2.115 0.556
H 2.241 -2.690 0.189
S 2.078 -0.666 1.293
H 0.859 -2.677 1.317
O 2.893 -1.071 2.400
C -0.404 0.780 1.090
O 2.632 0.145 0.248
H -2.633 0.191 -4.198
C -1.505 0.443 -1.090
H -1.385 0.731 1.545
N -2.630 0.195 -3.194
C 0.606 1.653 1.785
H 0.285 2.238 2.632
H 1.370 2.090 1.159
C -0.396 0.643 -0.374
O -0.371 0.253 -3.175
H 0.743 -1.828 -0.265
H -3.485 0.392 -2.711
C 0.681 0.168 1.964

**CS(=O)(=O)[C@H]1C[C@H]1/C=C\C(N)=O, C7H11NO3S**

Harmonic vibrations (cm^-1): 5, 43, 66, 120, 146, 196, 205, 234, 235, 287, 310, 338, 362, 379, 450, 513, 533, 536, 586, 686, 722, 737, 789, 804, 829, 857, 899, 927, 973, 977, 1000, 1013, 1070, 1088, 1097, 1123, 1164, 1181, 1213, 1280, 1322, 1340, 1354, 1365, 1376, 1459, 1460, 1478, 1491, 1628, 1685, 1747, 3060, 3150, 3167, 3168, 3172, 3191, 3192, 3215, 3250, 3610, 3749
Zero-point energy: 476 kJ/mol
Entropy at 298.15 K (vibrations below 60 cm^-1 counted as 60): 468.5 J/(mol K)
Rotational constants (GHz): 1.662, 0.471, 0.443

23
C7H11NO3S
N 1.830 3.156 -1.133
H -1.606 0.942 0.386
C -2.171 0.343 1.096
C 0.667 -2.415 0.184
C 0.881 -0.932 0.082
C 0.735 1.054 -1.442
O -2.526 -2.134 1.789
O -2.114 -1.623 -0.605
H -0.108 -0.800 -1.860
H -1.883 0.571 2.118
H 0.125 -2.879 -0.629
H 1.793 3.272 -2.127
C -0.131 -1.501 1.063
C 1.443 1.993 -0.539
H 2.375 3.799 -0.588
H 0.115 -1.436 2.113
H 1.736 -0.509 0.585
C 0.460 -0.223 -1.142
H 0.412 1.440 -2.401
S -1.856 -1.364 0.784
H -3.241 0.483 0.961
O 1.640 1.783 0.647
H 1.421 -3.020 0.660

**CS(=O)(=O)[C@H]1C[C@@H]1/C=C\C(N)=O, C7H11NO3S**

Harmonic vibrations (cm^-1): 40, 57, 69, 100, 157, 184, 214, 236, 252, 294, 309, 352, 358, 376, 427, 514, 522, 531, 575, 682, 725, 739, 793, 811, 843, 898, 904, 933, 976, 986, 1001, 1005, 1083, 1088, 1097, 1115, 1171, 1176, 1224, 1271, 1284, 1323, 1363, 1368, 1385, 1462, 1472, 1476, 1492, 1629, 1689, 1747, 3054, 3140, 3150, 3164, 3167, 3176, 3192, 3216, 3251, 3608, 3747
Zero-point energy: 476 kJ/mol
Entropy at 298.15 K (vibrations below 60 cm^-1 counted as 60): 469.3 J/(mol K)
Rotational constants (GHz): 1.643, 0.466, 0.406

23
C7H11NO3S
O 0.208 -3.607 1.358
H -1.065 4.209 -0.962
N -1.571 3.351 -1.061
C -1.019 2.159 -0.706
O 0.106 -2.898 -1.023
C 1.017 -1.231 0.724
C 1.006 -0.089 -0.272
H -1.792 -1.078 -0.031
C 0.238 2.278 0.074
H -2.382 3.330 -1.652
H 1.968 1.474 0.895
H 2.321 -1.711 -0.987
C -1.648 -1.932 0.629
O -1.552 1.096 -0.984
H 0.454 3.244 0.512
H 0.347 -0.234 -1.114
C 1.100 1.273 0.274
C 2.190 -1.008 -0.179
S -0.035 -2.594 0.373
H 3.089 -0.636 0.289
H -2.340 -2.736 0.391
H -1.745 -1.647 1.673
H 1.106 -1.015 1.779

**O=C(/C=C/[C@H](O)CO)[C@@H]1CO1, C7H10O4**

Harmonic vibrations (cm^-1): 30, 76, 84, 96, 135, 144, 237, 258, 276, 289, 304, 398, 427, 482, 491, 581, 659, 723, 849, 872, 884, 894, 928, 961, 1002, 1021, 1053, 1094, 1099, 1153, 1161, 1171, 1197, 1212, 1260, 1281, 1310, 1334, 1341, 1385, 1402, 1416, 1439, 1504, 1527, 1688, 1750, 3010, 3025, 3114, 3115, 3158, 3176, 3208, 3215, 3822, 3844
Zero-point energy: 440 kJ/mol
Entropy at 298.15 K (vibrations below 60 cm^-1 counted as 60): 449.4 J/(mol K)
Rotational constants (GHz): 2.286, 0.473, 0.427

21
C7H10O4
H -0.851 0.777 -1.691
H 1.547 3.535 1.347
C -1.423 -1.165 -0.813
H -0.696 -1.655 -2.776
H 2.410 0.540 1.537
H 0.316 -2.229 -1.438
C -0.715 -2.098 -1.782
O 0.417 2.744 -0.811
H 3.215 1.964 2.382
C 1.357 2.470 1.318
C 0.531 2.017 0.155
H 0.019 0.118 1.166
H -2.459 -1.055 -1.153
O -1.385 -3.332 -1.888
O 1.105 1.848 2.579
C -0.089 0.673 0.246
H -1.983 -1.383 1.046
O -1.391 -1.832 0.440
H -1.485 -3.667 -0.993
C 2.329 1.550 1.922
C -0.768 0.177 -0.791

**O=C(/C=C\[C@H](O)CO)[C@H]1CO1, C7H10O4**

Harmonic vibrations (cm^-1): 27, 71, 106, 134, 145, 175, 227, 247, 303, 369, 414, 453, 466, 498, 541, 614, 671, 719, 803, 849, 884, 898, 915, 970, 1005, 1040, 1078, 1097, 1102, 1133, 1161, 1170, 1214, 1236, 1252, 1265, 1297, 1338, 1381, 1399, 1420, 1448, 1468, 1509, 1529, 1662, 1729, 2999, 3027, 3097, 3115, 3142, 3175, 3200, 3216, 3738, 3804
Zero-point energy: 442 kJ/mol
Entropy at 298.15 K (vibrations below 60 cm^-1 counted as 60): 435.7 J/(mol K)
Rotational constants (GHz): 3.408, 0.472, 0.442

21
C7H10O4
C 1.118 -0.480 0.779
O 3.449 0.416 0.779
H -2.849 0.773 -1.876
O 0.264 -1.102 1.393
H 4.464 -1.445 0.661
C 2.534 -0.569 1.251
H -1.638 0.645 0.907
O -1.968 -1.041 -0.235
C -1.679 0.346 -0.145
H -0.445 1.324 -1.704
C 0.851 0.342 -0.414
H 1.716 0.702 -0.953
C 3.596 -0.912 0.297
H 2.642 -0.860 2.288
H -1.360 -1.468 0.381
H -2.711 2.131 -0.744
H -4.055 -0.229 -0.092
H 3.344 -1.054 -0.747
C -2.838 1.051 -0.816
C -0.377 0.703 -0.816
O -4.058 0.728 -0.193

**O=C(/C=C\[C@H](O)CO)[C@@H]1CO1, C7H10O4**

Harmonic vibrations (cm^-1): 36, 65, 100, 106, 170, 178, 220, 252, 291, 372, 398, 455, 464, 500, 596, 635, 698, 741, 798, 834, 883, 900, 926, 946, 984, 1021, 1063, 1096, 1101, 1139, 1162, 1170, 1202, 1226, 1250, 1264, 1284, 1340, 1387, 1398, 1416, 1440, 1462, 1508, 1525, 1661, 1725, 3016, 3038, 3103, 3115, 3168, 3176, 3200, 3217, 3734, 3808
Zero-point energy: 442 kJ/mol
Entropy at 298.15 K (vibrations below 60 cm^-1 counted as 60): 437.3 J/(mol K)
Rotational constants (GHz): 2.911, 0.509, 0.468

21
C7H10O4
C -3.232 0.478 1.256
C -0.731 -0.056 1.357
C 0.554 0.661 -0.640
O -2.582 1.478 2.026
O 2.981 0.321 -2.228
C 1.974 -0.670 -2.196
H 3.511 0.189 -1.436
H -2.147 -0.379 2.984
H -0.799 1.898 0.395
H -4.197 0.162 1.626
C -2.037 0.160 2.052
H 2.395 -1.665 -2.358
H 0.506 -1.467 -0.857
H -3.132 0.589 0.183
C 1.247 -0.661 -0.868
O -0.070 -1.039 1.656
H 1.283 -0.447 -3.008
H 1.759 -1.034 0.941
H 0.803 1.455 -1.334
C -0.329 0.927 0.335
O 2.242 -0.901 0.115